Relaxed molecules: computed positions (pm); atoms in the order of the SMILES, hydrogens last

21
C9H9N3
C 287.6 219.9 59.4
C 182.5 116.6 30.6
C 46.9 149.3 34.5
C -51.5 54.5 10.6
C -17.0 -78.1 -18.8
C -113.0 -184.9 -45.9
C -247.0 -183.0 -48.3
N -323.7 -67.4 -22.1
N -446.2 -82.6 -29.6
N -559.5 -83.5 -33.4
C 119.1 -110.5 -23.1
C 216.9 -15.1 1.1
H 257.9 317.6 21.5
H 382.7 192.9 13.9
H 303.8 229.8 166.9
H 17.6 251.2 56.5
H -155.4 83.4 14.3
H -69.2 -281.5 -67.9
H -302.2 -273.4 -70.9
H 148.3 -212.2 -46.2
H 321.3 -43.3 -3.3

SMILES: Cc1ccc(/C=C\N=[N+]=[N-])cc1


20
C6H8O5S
C -80.1 -242.8 144.8
S 41.9 -110.8 146.2
O 0.0 -14.2 250.7
C -7.9 -34.6 -11.5
C -150.4 20.4 -6.9
O -148.1 145.2 -79.5
C -23.1 188.4 -96.2
O 4.7 291.3 -152.0
C 75.3 90.0 -36.3
C 199.7 67.2 -120.9
O 250.5 -41.1 -129.5
O 249.3 175.3 -180.5
H -180.2 -200.2 145.5
H -63.9 -305.8 57.5
H -64.2 -300.4 235.5
H 8.3 -107.8 -90.6
H -223.1 -43.5 -55.8
H -180.4 41.7 95.6
H 107.8 134.2 58.8
H 184.1 247.8 -175.1

SMILES: C[S@](=O)[C@H]1COC(=O)[C@@H]1C(=O)O


21
C9H10O2
C 299.2 150.0 -100.7
C 197.2 208.6 -75.1
C 73.6 279.4 -44.0
C -44.0 193.6 0.5
O -149.1 253.3 27.8
C -31.0 51.1 9.9
C -136.9 -24.2 51.8
O -253.5 28.9 84.3
C -134.9 -173.5 64.4
C 1.3 -234.8 57.5
C 39.7 -319.8 -37.4
H 389.4 98.9 -123.7
H 90.7 352.2 35.4
H 39.9 336.2 -130.8
H 61.7 3.2 -16.3
H -243.6 126.9 70.4
H -183.3 -197.5 159.4
H -199.0 -214.2 -14.2
H 70.9 -207.1 135.9
H 138.9 -362.6 -37.8
H -27.4 -348.9 -117.1

SMILES: C#CCC(=O)/C=C(\O)CC=C


26
C12H10F4
F -182.7 -284.3 348.3
C -100.2 -175.6 341.2
C 39.7 -200.0 299.3
C -58.2 -129.3 205.2
C -108.1 -201.3 86.8
C -102.5 -158.4 -40.2
C -39.5 -35.1 -89.5
C -97.7 33.0 -197.0
C -41.6 149.5 -246.7
C 75.4 199.2 -189.9
C 138.0 322.6 -247.4
F 208.2 295.5 -358.5
F 222.1 381.2 -161.8
F 46.1 413.7 -281.7
C 136.3 131.7 -85.0
C 79.1 15.2 -35.4
H -123.5 -103.1 417.5
H 64.0 -302.0 273.4
H 118.9 -142.3 344.7
H -45.2 -22.6 194.4
H -157.2 -295.8 106.3
H -151.2 -219.2 -115.5
H -188.7 -5.7 -241.0
H -88.3 201.9 -328.9
H 228.1 169.6 -42.5
H 128.6 -38.5 44.2

SMILES: F[C@H]1C[C@H]1/C=C\c1ccc(C(F)(F)F)cc1